# Calculated bond strengths (isolated molecules, 298.15 K, from a machine-learned potential, ±0.02 eV)

## CC(=O)c1nc(C)co1

bond: radicals formed | bond dissociation enthalpy (eV)
- C-C: methyl radical ([CH3]) + Cc1coc([C]=O)n1 | 3.859
- C-H: [CH2]c1coc(C(C)=O)n1 + hydrogen atom ([H]) | 3.984
- C-H: [CH2]C(=O)c1nc(C)co1 + hydrogen atom ([H]) | 4.151
- C-C: acetyl radical (C[C]=O) + Cc1co[c]n1 | 4.468
- C-C: CC(=O)c1n[c]co1 + methyl radical ([CH3]) | 4.856
- C-H: CC(=O)c1nc(C)[c]o1 + hydrogen atom ([H]) | 5.257

## CC(=O)c1nc(C2CC2)co1

- C-C: methyl radical ([CH3]) + O=[C]c1nc(C2CC2)co1 | 3.855
- C-H: [CH2]C(=O)c1nc(C2CC2)co1 + hydrogen atom ([H]) | 4.239
- C-H: CC(=O)c1nc([C]2CC2)co1 + hydrogen atom ([H]) | 4.404
- C-C: acetyl radical (C[C]=O) + [c]1nc(C2CC2)co1 | 4.468
- C-H: CC(=O)c1nc(C2[CH]C2)co1 + hydrogen atom ([H]) | 4.730
- C-H: CC(=O)c1nc(C2CC2)[c]o1 + hydrogen atom ([H]) | 5.267
- C-C: CC(=O)c1n[c]co1 + [CH]1CC1 | 5.273

## CC(=O)c1nc(CN)co1

- C-N: [CH2]c1coc(C(C)=O)n1 + amino radical ([NH2]) | 3.261
- C-H: CC(=O)c1nc([CH]N)co1 + hydrogen atom ([H]) | 3.537
- C-C: methyl radical ([CH3]) + NCc1coc([C]=O)n1 | 3.853
- C-H: [CH2]C(=O)c1nc(CN)co1 + hydrogen atom ([H]) | 4.151
- N-H: CC(=O)c1nc(C[NH])co1 + hydrogen atom ([H]) | 4.380
- C-C: acetyl radical (C[C]=O) + NCc1co[c]n1 | 4.458
- C-C: CC(=O)c1n[c]co1 + [CH2]N | 4.500
- C-H: CC(=O)c1nc(CN)[c]o1 + hydrogen atom ([H]) | 5.261

## CC(=O)c1nc(CO)co1

- C-O: [CH2]c1coc(C(C)=O)n1 + hydroxyl radical ([OH]) | 3.592
- C-H: CC(=O)c1nc([CH]O)co1 + hydrogen atom ([H]) | 3.626
- C-C: methyl radical ([CH3]) + O=[C]c1nc(CO)co1 | 3.866
- C-H: [CH2]C(=O)c1nc(CO)co1 + hydrogen atom ([H]) | 4.153
- C-C: acetyl radical (C[C]=O) + OCc1co[c]n1 | 4.462
- O-H: CC(=O)c1nc(C[O])co1 + hydrogen atom ([H]) | 4.586
- C-C: CC(=O)c1n[c]co1 + [CH2]O | 4.645
- C-H: CC(=O)c1nc(CO)[c]o1 + hydrogen atom ([H]) | 5.276

## CC(=O)c1nc(Cc2ccccc2)co1

- C-H: CC(=O)c1nc([CH]c2ccccc2)co1 + hydrogen atom ([H]) | 3.535
- C-C: methyl radical ([CH3]) + O=[C]c1nc(Cc2ccccc2)co1 | 3.863
- C-C: [CH2]c1coc(C(C)=O)n1 + phenyl radical ([c]1ccccc1) | 3.992
- C-H: [CH2]C(=O)c1nc(Cc2ccccc2)co1 + hydrogen atom ([H]) | 4.114
- C-C: CC(=O)c1n[c]co1 + benzyl radical ([CH2]c1ccccc1) | 4.279
- C-C: acetyl radical (C[C]=O) + [c]1nc(Cc2ccccc2)co1 | 4.428
- C-H: CC(=O)c1nc(Cc2[c]cccc2)co1 + hydrogen atom ([H]) | 4.878
- C-H: CC(=O)c1nc(Cc2c[c]ccc2)co1 + hydrogen atom ([H]) | 4.881
- C-H: CC(=O)c1nc(Cc2cc[c]cc2)co1 + hydrogen atom ([H]) | 4.897
- C-H: CC(=O)c1nc(Cc2ccccc2)[c]o1 + hydrogen atom ([H]) | 5.261

## CC(=O)c1nc(N(C)C)co1

- C-N: C[N]c1coc(C(C)=O)n1 + methyl radical ([CH3]) | 3.060
- C-C: methyl radical ([CH3]) + CN(C)c1coc([C]=O)n1 | 3.850
- C-H: [CH2]N(C)c1coc(C(C)=O)n1 + hydrogen atom ([H]) | 4.008
- C-H: [CH2]C(=O)c1nc(N(C)C)co1 + hydrogen atom ([H]) | 4.151
- C-C: acetyl radical (C[C]=O) + CN(C)c1co[c]n1 | 4.470
- C-N: CC(=O)c1n[c]co1 + C[N]C | 4.507
- C-H: CC(=O)c1nc(N(C)C)[c]o1 + hydrogen atom ([H]) | 4.984

## CC(=O)c1nc([N+](=O)[O-])co1

- C-N: CC(=O)c1n[c]co1 + O=[N+][O-] | 3.171
- C-C: methyl radical ([CH3]) + O=[C]c1nc([N+](=O)[O-])co1 | 3.931
- C-H: [CH2]C(=O)c1nc([N+](=O)[O-])co1 + hydrogen atom ([H]) | 4.148
- C-C: acetyl radical (C[C]=O) + O=[N+]([O-])c1co[c]n1 | 4.512
- C-H: CC(=O)c1nc([N+](=O)[O-])[c]o1 + hydrogen atom ([H]) | 5.371